**Bonds broken and formed, calculated (isolated molecules, 298.15 K, bond dissociation enthalpies in kJ/mol, ±2 kJ/mol)**

OCCCOCOCC1CCC1 + Cl (hydrogen chloride) -> OCCl + CCOCOCC1CCC1
Broken: C-C in OCCCOCOCC1CCC1 370.8, Cl-H in Cl (hydrogen chloride) 431.1
Formed: C-Cl in OCCl 348.1, C-H in CCOCOCC1CCC1 426.3
ΔH = 801.9 - 774.4 = 27.5 kJ/mol